Computed tautomeric equilibria (isolated molecules, 298.15 K, from a machine-learned potential, ±0.4 kcal/mol)

tautomer A        tautomer B        ΔH (A to B) (kcal/mol)  ΔG (A to B) (kcal/mol)  B at equilibrium (%)
CC(=O)NCNCC#N     C=C(O)NCNCC#N     25.8                    26.5                    <1
CC(=O)NCNCC#N     CC(O)=NCNCC#N     14.4                    14.6                    <1
O=CC1NCCCCN1      OC=C1NCCCCN1      2.9                     2.6                     1
NC(=O)C(O)(O)CCO  N=C(O)C(O)(O)CCO  11.3                    11.5                    <1
O=NCCC(F)(F)F     ON=CCC(F)(F)F     -14.7                   -14.6                   >99